Relaxed molecules: computed positions (Å); atoms in the order of the SMILES, hydrogens last

C#CC[C@@H]1C[C@@H]1C(F)F:

atom x y z
C1 0.087 -2.661 -1.602
C2 -0.512 -1.710 -1.165
C3 -1.204 -0.550 -0.604
C4 -0.672 -0.184 0.765
C5 -0.676 1.243 1.229
C6 0.627 0.549 0.945
C7 1.482 0.960 -0.210
F8 0.766 1.637 -1.152
F9 2.450 1.811 0.227
H10 0.601 -3.501 -1.997
H11 -2.270 -0.772 -0.524
H12 -1.106 0.291 -1.287
H13 -0.864 -0.934 1.519
H14 -0.991 1.988 0.515
H15 -0.920 1.456 2.258
H16 1.226 0.252 1.794
H17 1.973 0.127 -0.712

CCCC(=O)C(=O)CBr:

atom x y z
C1 1.062 1.717 -0.934
C2 0.151 1.635 0.282
C3 0.569 0.526 1.259
C4 0.404 -0.819 0.623
O5 1.306 -1.521 0.226
C6 -1.037 -1.345 0.492
O7 -1.902 -0.963 1.244
C8 -1.275 -2.374 -0.577
Br9 -1.299 -1.402 -2.261
H10 0.754 2.525 -1.595
H11 2.093 1.898 -0.633
H12 1.043 0.791 -1.510
H13 -0.883 1.473 -0.029
H14 0.166 2.580 0.825
H15 -0.061 0.568 2.148
H16 1.614 0.641 1.543
H17 -0.461 -3.088 -0.645
H18 -2.243 -2.842 -0.454

COC[C@@H]1CCC(=O)N1:

atom x y z
C1 -1.376 -0.167 2.985
O2 -0.795 -0.677 1.805
C3 -0.054 0.308 1.122
C4 0.487 -0.308 -0.143
C5 1.289 0.677 -1.003
C6 1.043 0.199 -2.433
C7 -0.298 -0.516 -2.364
O8 -0.987 -0.872 -3.296
N9 -0.578 -0.700 -1.041
H10 -2.059 0.657 2.762
H11 -0.608 0.190 3.677
H12 -1.929 -0.977 3.451
H13 -0.697 1.161 0.868
H14 0.774 0.669 1.747
H15 1.100 -1.173 0.133
H16 0.878 1.679 -0.871
H17 2.338 0.700 -0.723
H18 1.014 0.990 -3.177
H19 1.785 -0.535 -2.751
H20 -1.329 -1.302 -0.750

C[Si](C)(C)/C=C\N:

atom x y z
C1 -0.174 2.370 0.511
Si2 0.110 0.598 0.000
C3 1.911 0.154 0.248
C4 -0.304 0.423 -1.822
C5 -0.980 -0.482 1.042
C6 -1.087 -1.821 0.982
N7 -0.369 -2.668 0.149
H8 0.072 2.516 1.564
H9 0.444 3.053 -0.074
H10 -1.216 2.657 0.369
H11 2.204 0.311 1.286
H12 2.558 0.764 -0.384
H13 2.103 -0.894 0.012
H14 -0.159 -0.592 -2.198
H15 -1.343 0.695 -2.009
H16 0.330 1.081 -2.419
H17 -1.588 -0.012 1.808
H18 -1.741 -2.358 1.662
H19 -0.807 -3.549 -0.054
H20 0.036 -2.244 -0.669